## Conformers (computed, isolated molecules, atoms numbered as in the SMILES, hydrogens last, machine-learned potential, ±0.1 kcal/mol)

### C=CC/C(=N\O)C(=O)OC

conformer: shape | ΔE (kcal/mol)
- 1: C1-C2-C3-C4 -113°; C2-C3-C4-N5 -82°; C4-N5-O6-H16 -179°; C3-C4-C7-O8 6°; C4-C7-O9-C10 180° | 0.00
- 2: C1-C2-C3-C4 9°; C2-C3-C4-N5 -91°; C4-N5-O6-H16 -179°; C3-C4-C7-O8 10°; C4-C7-O9-C10 -179° | 0.45

### C=CC/C(=N/O)C(C)=O

- 1: C1-C2-C3-C4 109°; C2-C3-C4-N5 115°; C4-N5-O6-H15 -178°; C3-C4-C7-C8 116° | 0.00
- 2: C1-C2-C3-C4 -115°; C2-C3-C4-N5 118°; C4-N5-O6-H15 -179°; C3-C4-C7-C8 154° | 0.27
- 3: C1-C2-C3-C4 -23°; C2-C3-C4-N5 111°; C4-N5-O6-H15 -177°; C3-C4-C7-C8 126° | 0.81
- 4: C1-C2-C3-C4 -125°; C2-C3-C4-N5 1°; C4-N5-O6-H15 179°; C3-C4-C7-C8 -118° | 1.38